# Conformers (computed, isolated molecules, atoms numbered as in the SMILES, hydrogens last, ±0.004 eV)

## O=CC/C=C\C(=O)CC=O

conformer: shape | energy above the lowest (eV)
1: O1-C2-C3-C4 1°; C2-C3-C4-C5 178°; C4-C5-C6-O7 3°; C5-C6-C8-C9 -177°; C6-C8-C9-O10 -128° | 0.000
2: O1-C2-C3-C4 8°; C2-C3-C4-C5 -61°; C4-C5-C6-O7 -29°; C5-C6-C8-C9 -61°; C6-C8-C9-O10 109° | 0.027
3: O1-C2-C3-C4 -4°; C2-C3-C4-C5 -66°; C4-C5-C6-O7 -10°; C5-C6-C8-C9 -176°; C6-C8-C9-O10 -129° | 0.032
4: O1-C2-C3-C4 -120°; C2-C3-C4-C5 -86°; C4-C5-C6-O7 20°; C5-C6-C8-C9 -69°; C6-C8-C9-O10 4° | 0.039

## Oc1ccns1

conformer: shape; energy above the lowest (eV)
1: H7-O1-C2-C3 -1°; 0.000
2: H7-O1-C2-C3 -179°; 0.007

## N#Cc1ccc(C(=O)CC(=O)C(F)F)cc1

conformer: shape | energy above the lowest (eV)
1: C5-C6-C7-O8 179°; C6-C7-C9-C10 -179°; C7-C9-C10-O11 -115°; C9-C10-C12-F13 136° | 0.000
2: C5-C6-C7-O8 -3°; C6-C7-C9-C10 -70°; C7-C9-C10-O11 -18°; C9-C10-C12-F13 48° | 0.006
3: C5-C6-C7-O8 174°; C6-C7-C9-C10 -64°; C7-C9-C10-O11 116°; C9-C10-C12-F13 66° | 0.033